Tautomers (calculated, isolated molecules, 298.15 K, ±0.03 eV)

tautomer A	tautomer B	ΔH (A to B) (eV)	ΔG (A to B) (eV)
CCc1cccc(NC(=O)C=CO)c1	CCc1cccc(NC(=O)CC=O)c1	0.089	0.050
CCc1cccc(N=C(O)C=CO)c1	CCc1cccc(NC(=O)CC=O)c1	-0.608	-0.638
CCc1cccc(NC(O)=CC=O)c1	CCc1cccc(NC(=O)CC=O)c1	-0.168	-0.211
CCc1cccc(N=C(O)CC=O)c1	CCc1cccc(NC(=O)CC=O)c1	-0.552	-0.539